Isomers, calculated (isolated molecules, 298.15 K):

C10H10BrNO2S2 (±0.011 eV)

isomer: enthalpy above the lowest of these (eV)
CS[C@H]1c2cc([N+](=O)[O-])ccc2[C@@H](S)[C@H]1Br: 0.147
CS[C@H]1c2cc([N+](=O)[O-])ccc2[C@H](S)[C@H]1Br: 0.104
CS[C@H]1c2cc([N+](=O)[O-])ccc2[C@H](S)[C@@H]1Br: 0.026
CS[C@H]1c2cc([N+](=O)[O-])ccc2[C@@H](S)[C@@H]1Br: 0.000

C11H13FN4OS (±0.012 eV)

CO[C@H]1CCS[C@@H](F)[C@H]1C#Cc1cc(N)nnn1: 0.096
CO[C@H]1CCS[C@@H](F)[C@@H]1C#Cc1cc(N)nnn1: 0.032
CO[C@H]1CCS[C@H](F)[C@H]1C#Cc1cc(N)nnn1: 0.000

C7H8BNO2S (±0.02 eV)

OB(O)C(=S)Cc1ccncc1: 0.329
N#C[C@H](Cc1cccs1)B(O)O: 0.000

C7H10ClF (±0.008 eV)

F[C@H]1C=CCC[C@H]1CCl: 0.014
F[C@H]1C=CCC[C@@H]1CCl: 0.000

C10H14FN5O3 (±0.013 eV)

Nc1cn(C(=O)O[C@H]2CCC[C@@H]2NC(=O)CF)nn1: 0.023
Nc1cn(C(=O)O[C@H]2CCC[C@H]2NC(=O)CF)nn1: 0.000

C6H7NO3 (±0.009 eV)

N#C[C@](O)(C=O)C[C@@H]1CO1: 0.010
N#C[C@](O)(C=O)C[C@H]1CO1: 0.000